Heats of reaction, computed (gas phase, 298.15 K, ±4 kJ/mol)

reaction,type,ΔH (kJ/mol)
COc1ccc2c(C(F)(F)F)c[nH]c2c1 + nitric acid (O[N+](=O)[O-]) -> COc1ccc2c(C(F)(F)F)c[nH]c2c1[N+](=O)[O-] + water (O),nitration of the aromatic ring with nitric acid,-112
COc1ccc2c(C(F)(F)F)c[nH]c2c1 + chlorine (ClCl) -> COc1ccc2c(C(F)(F)F)c(Cl)[nH]c2c1 + hydrogen chloride (Cl),chlorination of the aromatic ring,-104